Proton affinities (computed, gas phase, 298.15 K, ±1.9 kJ/mol)

COCN=CCBr:

| ion formed | atom | proton affinity (kJ/mol) |
| --- | --- | --- |
| COC[NH+]=CCBr | N | 920 |
| C[OH+]CN=CCBr | O | 807 |

COCN=CCC#N:

| ion formed | atom | proton affinity (kJ/mol) |
| --- | --- | --- |
| COC[NH+]=CCC#N | N | 897 |
| COCN=CCC#[NH+] | N | 813 |
| C[OH+]CN=CCC#N | O | 797 |

COCN=CCC(N)=O:

| ion formed | atom | proton affinity (kJ/mol) |
| --- | --- | --- |
| COC[NH+]=CCC(N)=O | N | 965 |
| C[OH+]CN=CCC(N)=O | O | 869 |

COCN=CCC1CC1:

| ion formed | atom | proton affinity (kJ/mol) |
| --- | --- | --- |
| COC[NH+]=CCC1CC1 | N | 954 |
| C[OH+]CN=CCC1CC1 | O | 831 |

COCN=CCCN:

| ion formed | atom | proton affinity (kJ/mol) |
| --- | --- | --- |
| COC[NH+]=CCCN | N | 980 |
| COCN=CCC[NH3+] | N | 968 |

COCN=CCN:

| ion formed | atom | proton affinity (kJ/mol) |
| --- | --- | --- |
| COC[NH+]=CCN | N | 965 |
| COCN=CC[NH3+] | N | 946 |
| C[OH+]CN=CCN | O | 822 |

COCN=CCSC:

| ion formed | atom | proton affinity (kJ/mol) |
| --- | --- | --- |
| COC[NH+]=CCSC | N | 930 |
| COCN=CC[SH+]C | S | 856 |
| C[OH+]CN=CCSC | O | 817 |

CS(=O)(=O)CC=NCF:

| ion formed | atom | proton affinity (kJ/mol) |
| --- | --- | --- |
| CS(=O)(=O)CC=[NH+]CF | N | 882 |